## Enthalpies of isomers of C6H5N3O (calculated, gas phase, 298.15 K, ±0.2 kcal/mol)

{"isomer": "N#Cc1cc(/C=N/O)c[nH]1", "delta_h_relative_to_the_lowest_isomer_listed_kcal_per_mol": 0.7}
{"isomer": "N#Cc1cc(/C=N\\O)c[nH]1", "delta_h_relative_to_the_lowest_isomer_listed_kcal_per_mol": 0.0}